Conformers (calculated, isolated molecules, atoms numbered as in the SMILES, hydrogens last, ±0.1 kcal/mol):

CCC(=O)/N=C\[C@H]1CO1:

conformer,shape,energy above the lowest (kcal/mol)
1,C1-C2-C3-O4 -17°; C2-C3-N5-C6 -101°; N5-C6-C7-C8 -52°,0.00
2,C1-C2-C3-O4 83°; C2-C3-N5-C6 -103°; N5-C6-C7-C8 -52°,1.22
3,C1-C2-C3-O4 18°; C2-C3-N5-C6 106°; N5-C6-C7-C8 -84°,2.33

CCC(=N)CC(F)(F)F:

conformer,shape,energy above the lowest (kcal/mol)
1,C1-C2-C3-N4 119°; C2-C3-C5-C6 -58°; C3-C5-C6-F7 -170°,0.00
2,C1-C2-C3-N4 -103°; C2-C3-C5-C6 82°; C3-C5-C6-F7 -61°,0.52
3,C1-C2-C3-N4 77°; C2-C3-C5-C6 62°; C3-C5-C6-F7 174°,0.71
4,C1-C2-C3-N4 -113°; C2-C3-C5-C6 -118°; C3-C5-C6-F7 177°,1.21

CC(=O)ON1CC[C@H](Cl)CC1=O:

conformer,shape,energy above the lowest (kcal/mol)
1,C1-C2-O4-N5 -171°; C2-O4-N5-C6 -84°,0.00
2,C1-C2-O4-N5 170°; C2-O4-N5-C6 84°,0.75
3,C1-C2-O4-N5 -171°; C2-O4-N5-C6 -123°,1.13
4,C1-C2-O4-N5 171°; C2-O4-N5-C6 120°,1.68